**Conformers of CCC/N=C\c1ccc(Cl)cc1 (calculated, isolated molecules, atoms numbered as in the SMILES, hydrogens last, from a machine-learned potential, ±0.004 eV)**

{"conformer": "1", "shape": "C1-C2-C3-N4 65°; C2-C3-N4-C5 -143°; N4-C5-C6-C7 -40°", "relative_energy_ev": 0.000}
{"conformer": "2", "shape": "C1-C2-C3-N4 65°; C2-C3-N4-C5 148°; N4-C5-C6-C7 -144°", "relative_energy_ev": 0.014}
{"conformer": "3", "shape": "C1-C2-C3-N4 -178°; C2-C3-N4-C5 -110°; N4-C5-C6-C7 -137°", "relative_energy_ev": 0.017}
{"conformer": "4", "shape": "C1-C2-C3-N4 -62°; C2-C3-N4-C5 -112°; N4-C5-C6-C7 -137°", "relative_energy_ev": 0.035}